Reaction thermochemistry, calculated (isolated molecules, 298.15 K, from a machine-learned potential, ±0.7 kcal/mol)

reaction                                                                              type                                           reaction enthalpy (kcal/mol)  Gibbs energy of reaction (kcal/mol)
C=Cc1cccc(C2CCC2)c1 + 1,3-butadiene, C=CC=C ⇌ C1=CCC(c2cccc(C3CCC3)c2)CC1             Diels-Alder reaction with 1,3-butadiene        -37.5                         -22.6
C=Cc1cccc(C2CCC2)c1 + hydrogen bromide, Br ⇌ BrCCc1cccc(C2CCC2)c1                     addition of hydrogen bromide to the C=C bond   -15.3                         -4.6
C=Cc1cccc(C2CCC2)c1 + hydrogen chloride, Cl ⇌ ClCCc1cccc(C2CCC2)c1                    addition of hydrogen chloride to the C=C bond  -13.0                         -2.5
C=Cc1cccc(C2CCC2)c1 + chlorine, ClCl ⇌ C=Cc1cccc(C2CCC2)c1Cl + hydrogen chloride, Cl  chlorination of the aromatic ring              -28.9                         -27.9